Geometry and vibrations (calculated, isolated molecules, Å, at the energy minimum)

CS(=O)(=O)C/C=C/c1ccccc1, C10H12O2S:

Vibrational wavenumbers, cm⁻¹: 16, 44, 48, 86, 146, 194, 208, 235, 281, 302, 338, 384, 407, 462, 463, 495, 536, 620, 627, 694, 704, 754, 775, 829, 853, 869, 920, 932, 970, 984, 988, 996, 1008, 1017, 1050, 1086, 1104, 1162, 1175, 1180, 1203, 1236, 1266, 1315, 1330, 1350, 1354, 1370, 1380, 1447, 1461, 1464, 1485, 1534, 1627, 1650, 1703, 3054, 3063, 3122, 3134, 3170, 3173, 3178, 3181, 3186, 3193, 3201, 3211
Zero-point energy: 5.454 eV
Entropy at 298.15 K (vibrations below 60 cm^-1 counted as 60): 470.7 J/(mol K)
Rotational constants (GHz): 2.166, 0.270, 0.260

25
CS(=O)(=O)C/C=C/c1ccccc1
C -0.44 -0.25 -0.65
C -1.33 3.11 0.83
H -0.46 1.55 -2.58
O 0.96 -2.81 2.38
H -0.83 -0.95 1.31
C -0.70 1.99 -1.62
O 1.46 -4.54 0.68
C -0.18 -2.62 0.04
H 2.73 -2.42 -0.62
H -1.57 3.55 1.79
H -1.52 4.97 -0.23
C 2.56 -2.20 0.43
H 2.34 -1.15 0.58
S 1.21 -3.18 1.02
C -0.74 1.18 -0.49
H 3.42 -2.50 1.03
H -1.07 1.15 1.64
H -0.97 -3.31 0.35
H -0.13 -0.55 -1.64
H -0.95 3.97 -2.43
H 0.06 -2.82 -1.00
C -1.05 1.76 0.74
C -1.30 3.92 -0.31
C -0.98 3.35 -1.54
C -0.52 -1.19 0.30

CS(=O)(=O)C/C=C/c1ccncc1, C9H11NO2S:

Vibrational wavenumbers, cm⁻¹: 24, 44, 47, 89, 148, 196, 210, 235, 279, 303, 337, 379, 384, 460, 466, 509, 544, 618, 677, 697, 746, 771, 806, 852, 875, 884, 925, 971, 979, 984, 1001, 1006, 1008, 1084, 1094, 1109, 1161, 1181, 1231, 1246, 1263, 1267, 1330, 1343, 1351, 1373, 1383, 1444, 1450, 1462, 1464, 1532, 1602, 1644, 1706, 3057, 3063, 3125, 3142, 3169, 3173, 3177, 3177, 3185, 3192, 3203
Zero-point energy: 5.135 eV
Entropy at 298.15 K (vibrations below 60 cm^-1 counted as 60): 468.9 J/(mol K)
Rotational constants (GHz): 2.212, 0.270, 0.260

24
CS(=O)(=O)C/C=C/c1ccncc1
C 2.20 -0.57 0.46
C -1.94 2.10 -1.55
H -2.75 2.17 -0.82
H -2.22 -1.58 -1.83
N 3.54 -0.59 2.45
C -0.31 -0.52 0.59
H 4.34 -0.61 0.56
H 0.20 -0.96 -1.41
C -1.96 -0.68 -1.26
O -1.03 0.51 -3.38
C 1.02 -0.55 1.20
H -2.73 -0.52 -0.50
H 2.52 -0.56 4.24
C -0.59 -0.74 -0.70
O -3.48 0.57 -2.97
H -1.14 -0.32 1.27
S -2.14 0.61 -2.48
H -2.01 2.91 -2.27
H 0.27 -0.51 3.22
C 1.15 -0.53 2.59
C 3.42 -0.60 1.12
H -0.97 2.10 -1.07
C 2.41 -0.56 3.16
H 2.19 -0.56 -0.62

CS(=O)(=O)C/C=C\c1ccncc1, C9H11NO2S:

Vibrational wavenumbers, cm⁻¹: 38, 50, 72, 114, 129, 199, 217, 219, 311, 334, 373, 390, 406, 462, 497, 499, 569, 653, 678, 701, 761, 774, 795, 816, 859, 907, 922, 972, 983, 991, 1000, 1006, 1017, 1042, 1094, 1112, 1171, 1185, 1221, 1245, 1246, 1271, 1287, 1353, 1365, 1377, 1431, 1442, 1459, 1464, 1465, 1531, 1594, 1644, 1700, 3057, 3062, 3130, 3160, 3167, 3172, 3174, 3175, 3192, 3194, 3199
Zero-point energy: 5.151 eV
Entropy at 298.15 K (vibrations below 60 cm^-1 counted as 60): 462.2 J/(mol K)
Rotational constants (GHz): 1.669, 0.376, 0.334

24
CS(=O)(=O)C/C=C\c1ccncc1
H -1.07 0.98 -0.45
C -1.20 -1.17 -0.54
C 1.20 -0.03 1.03
C 2.46 2.45 1.13
S 1.05 1.59 1.77
C -0.88 -1.44 0.88
N -1.81 -0.75 -3.25
C -1.55 0.27 -2.42
C -1.79 -1.97 -2.72
H 2.19 -0.39 1.31
H -2.01 -2.79 -3.40
H 2.39 3.46 1.54
C 0.14 -0.94 1.57
O 1.22 1.45 3.19
H 2.39 2.48 0.05
H 1.13 0.10 -0.04
H -1.53 -2.15 1.38
H 0.26 -1.23 2.61
H 3.36 1.96 1.47
H -1.51 -3.25 -1.03
H -1.59 1.26 -2.86
O -0.13 2.22 1.25
C -1.24 0.11 -1.08
C -1.51 -2.23 -1.39

CS(=O)(=O)O/C=C\CO, C4H8O4S:

Vibrational wavenumbers, cm⁻¹: 41, 87, 118, 154, 202, 229, 278, 327, 332, 471, 494, 515, 525, 589, 655, 744, 823, 828, 934, 959, 984, 991, 1011, 1075, 1106, 1212, 1221, 1272, 1369, 1373, 1397, 1417, 1444, 1465, 1466, 1516, 1704, 3054, 3076, 3113, 3182, 3190, 3193, 3230, 3781
Zero-point energy: 3.543 eV
Entropy at 298.15 K (vibrations below 60 cm^-1 counted as 60): 407.2 J/(mol K)
Rotational constants (GHz): 2.590, 0.998, 0.890

17
CS(=O)(=O)O/C=C\CO
O 1.15 1.09 -2.04
H -1.42 2.38 -2.16
C 1.10 -1.23 1.19
H 1.90 -1.92 1.43
S 0.03 0.86 -1.20
H -0.76 -2.15 -0.40
O -0.71 -2.63 0.43
H -1.80 2.10 -0.43
H -0.39 -2.19 2.37
H 2.46 0.25 0.45
H -0.40 3.14 -0.90
C -1.01 2.27 -1.16
O -0.77 -0.30 -1.42
C 1.45 -0.07 0.66
O 0.48 0.90 0.32
C -0.31 -1.68 1.41
H -0.99 -0.82 1.42

CS(=O)(=O)O/C=C/CS, C4H8O3S2:

Vibrational wavenumbers, cm⁻¹: 29, 47, 89, 134, 184, 197, 211, 291, 303, 337, 352, 417, 523, 536, 552, 725, 776, 838, 851, 858, 957, 966, 988, 992, 1081, 1128, 1196, 1222, 1259, 1312, 1345, 1367, 1438, 1465, 1470, 1492, 1722, 2704, 3068, 3071, 3128, 3173, 3184, 3189, 3208
Zero-point energy: 3.371 eV
Entropy at 298.15 K (vibrations below 60 cm^-1 counted as 60): 433.2 J/(mol K)
Rotational constants (GHz): 3.094, 0.461, 0.444

17
CS(=O)(=O)O/C=C/CS
O 0.60 0.40 -3.59
S 0.40 -0.34 -2.40
C -1.36 0.47 2.18
S -0.04 0.16 3.40
H 2.45 -1.42 -2.32
C 1.96 -0.70 -1.67
H 1.79 -1.13 -0.69
O -0.40 -1.51 -2.38
C -0.73 0.94 0.92
C -0.76 0.21 -0.19
H -0.22 1.89 0.92
H -2.02 1.23 2.58
H 2.53 0.21 -1.61
H -1.24 -0.75 -0.29
H -1.93 -0.44 2.01
O -0.20 0.71 -1.36
H -0.82 0.09 4.48

C[S@@](=O)/C=C\CC1CC1, C7H12OS:

Vibrational wavenumbers, cm⁻¹: 33, 52, 77, 136, 186, 228, 251, 289, 354, 360, 401, 496, 525, 689, 730, 769, 791, 815, 850, 905, 952, 953, 974, 977, 1006, 1035, 1053, 1079, 1105, 1135, 1145, 1204, 1222, 1231, 1281, 1319, 1329, 1381, 1421, 1454, 1471, 1473, 1492, 1519, 1671, 3038, 3041, 3090, 3136, 3138, 3146, 3149, 3154, 3158, 3162, 3226, 3240
Zero-point energy: 4.804 eV
Entropy at 298.15 K (vibrations below 60 cm^-1 counted as 60): 422.8 J/(mol K)
Rotational constants (GHz): 2.580, 0.764, 0.683

21
C[S@@](=O)/C=C\CC1CC1
C 1.35 1.05 0.13
C 0.58 -0.85 1.54
S -0.20 0.70 -2.12
H -1.11 -1.28 0.18
H -1.61 -1.02 1.91
H 0.71 -0.31 2.47
H 1.85 1.72 0.82
H 0.58 -2.97 0.90
H -1.82 2.41 -1.77
C 0.66 1.62 -0.86
H -2.10 1.00 -0.70
H 0.62 2.69 -1.01
H -2.52 0.91 -2.44
C 1.48 -0.41 0.40
H 0.10 -2.72 2.64
H 2.52 -0.63 0.66
C 0.20 -2.29 1.65
C -0.83 -1.27 1.22
C -1.83 1.33 -1.70
O 0.16 1.32 -3.42
H 1.23 -0.99 -0.49